Geometry, computed (gas phase, Å, at the energy minimum):

29
C7H15N5OSi
H 0.829 3.140 -1.012
C -2.481 -1.449 -2.374
H -1.863 -1.458 3.088
H 2.802 0.688 -2.726
O 0.332 -0.346 5.145
H 0.379 2.647 -2.648
H 0.309 -0.463 6.098
Si 0.832 0.680 -1.233
H 2.953 -0.570 -1.495
H 1.459 0.519 3.563
N 1.011 0.346 2.680
H -0.798 2.520 -1.340
N -0.398 -0.348 1.169
H -2.123 -2.480 -2.240
N 1.522 0.782 1.518
H 0.163 -1.593 -1.968
H -2.505 -1.243 -3.444
N -0.830 -1.011 4.733
H -0.175 -0.380 -3.190
C 2.627 0.454 -1.675
C -0.133 -0.329 2.468
C -0.981 -0.960 3.463
C 0.644 0.346 0.612
C 0.258 2.413 -1.589
C -0.244 -0.578 -2.114
H -1.697 -0.596 -0.709
H 3.250 1.115 -1.071
N -1.642 -0.464 -1.712
H -3.499 -1.383 -1.994

Structure: CNC[Si](C)(C)c1n[nH]c(/C=N\O)n1

30
C11H8BrF4N3O2S
F -2.051 -0.713 -0.604
C 0.630 1.572 2.900
H 1.390 1.923 -4.031
H -0.028 -2.316 -0.987
C -0.096 0.496 -3.352
C 0.856 1.473 -3.213
H -0.782 -0.578 4.885
O 0.944 -0.915 0.485
H 0.127 2.466 2.553
F -1.719 -3.222 -1.553
C 0.089 0.973 -1.181
C 0.972 1.777 -1.836
Br 2.478 1.748 2.222
C -1.484 -0.912 -1.804
H 0.926 -0.941 5.227
H 1.607 2.506 -1.366
C -0.558 -0.091 -4.557
C -0.003 0.268 2.366
C 0.244 -0.415 4.567
F -2.446 -0.930 -2.727
O -0.211 0.999 0.153
C 0.324 0.009 0.920
N 0.422 -0.826 3.201
S 0.554 1.422 4.673
C -0.783 -2.282 -1.768
H 1.394 -1.033 3.003
H -1.087 0.391 2.450
N -0.594 0.182 -2.086
N -0.901 -0.526 -5.574
F -0.215 -2.505 -2.966

Structure: N#Cc1ccc(OC(=O)[C@H]2NCS[C@H]2Br)n1C(F)(F)C(F)F

30
C11H8BrF4N3O2S
F 2.166 -0.904 -0.156
H 1.029 3.269 -3.229
H -0.660 3.078 -1.101
F 1.103 -3.207 -1.204
N 1.103 0.373 -1.713
O -0.397 0.349 0.032
N -1.205 -1.379 1.817
S -0.190 0.146 3.792
C -1.850 0.462 3.237
C 1.586 -0.936 -1.377
O -1.634 2.067 0.829
C 0.891 2.420 -2.584
H -2.082 1.520 3.285
N 3.316 0.719 -4.525
H -1.811 -2.049 2.274
C 0.490 -2.017 -1.338
H -2.934 -0.255 1.496
C 0.022 -1.248 2.585
C 0.006 2.328 -1.478
H 0.858 -0.984 1.945
C -1.307 0.919 0.862
C -1.902 -0.110 1.814
C 0.169 1.067 -0.978
F -0.161 -2.000 -2.517
Br -3.237 -0.433 4.312
C 1.559 1.231 -2.715
H -0.208 -1.872 -0.517
H 0.237 -2.173 3.111
C 2.530 0.905 -3.694
F 2.512 -1.287 -2.263

Structure: N#Cc1ccc(OC(=O)[C@H]2NCS[C@@H]2Br)n1C(F)(F)C(F)F

30
C10H18O2
C -0.247 0.825 -0.260
C 0.025 0.420 -1.707
H 1.118 -0.620 0.572
C -0.819 -0.791 -2.115
H 1.082 0.171 -1.826
H 2.447 2.964 0.369
O -1.308 -3.874 0.993
H 2.405 1.626 -0.772
H -0.584 -2.478 2.254
H -1.126 2.780 1.441
H -1.322 1.033 -0.179
H 0.238 2.042 2.284
H 2.310 1.317 0.964
H -0.117 -0.092 1.704
H -0.184 1.255 -2.378
C -0.457 -2.769 1.212
H -0.585 -1.140 -3.118
C 0.060 -0.355 0.660
H -1.845 -1.328 0.455
H -1.117 -4.174 0.099
C -0.788 -1.587 0.317
H 0.228 2.850 -0.657
H 0.592 -3.047 1.066
C 1.996 1.993 0.168
C -0.620 -1.932 -1.149
H 0.385 3.669 1.638
C 0.476 2.125 0.125
O -0.326 -3.052 -1.523
C -0.040 2.684 1.447
H -1.877 -0.515 -2.083

Structure: CC(C)[C@H]1CCC(=O)[C@@H](CO)C1

17
C4H9NO2S
O 0.439 2.459 -1.514
H -0.875 -2.630 0.107
C 0.321 -0.833 0.011
H -0.344 1.562 1.414
N 0.600 2.106 -0.357
H -0.413 -2.150 -1.527
C -0.848 0.135 -0.145
C -0.067 -2.214 -0.496
S 0.860 -1.017 1.745
C -0.584 1.543 0.357
H 1.180 -0.471 -0.554
O 1.665 2.135 0.246
H -1.126 0.183 -1.199
H -1.707 -0.248 0.410
H 1.538 0.133 1.825
H -1.416 2.203 0.129
H 0.778 -2.896 -0.452

Structure: C[C@H](S)CC[N+](=O)[O-]

18
C8H6F3N
H 1.732 -2.360 -1.193
F -0.116 -2.089 2.302
H 0.252 1.177 -2.659
H -1.002 2.716 -1.398
H -1.771 1.951 1.472
C -1.020 2.099 -0.507
C 0.605 -1.214 0.243
H -0.557 0.141 1.420
C -0.268 0.844 -0.604
F 2.006 -1.994 1.960
F 0.819 -3.453 0.919
C -0.119 -0.054 0.452
C 0.342 0.505 -1.814
H -2.232 3.465 0.531
C -1.707 2.523 0.557
N 1.043 -0.609 -2.029
C 1.168 -1.455 -1.009
C 0.825 -2.191 1.358

Structure: C=Cc1cncc(C(F)(F)F)c1